Conformers of C#CCC(=O)CC(=O)C(F)(F)F (calculated, isolated molecules, atoms numbered as in the SMILES, hydrogens last, ±0.4 kJ/mol):

| conformer | shape | ΔE (kJ/mol) |
| --- | --- | --- |
| 1 | C2-C3-C4-O5 -155°; C3-C4-C6-C7 56°; C4-C6-C7-O8 15°; C6-C7-C9-F10 -58° | 0.0 |
| 2 | C2-C3-C4-O5 -151°; C3-C4-C6-C7 166°; C4-C6-C7-O8 95°; C6-C7-C9-F10 162° | 4.8 |
| 3 | C2-C3-C4-O5 -151°; C3-C4-C6-C7 173°; C4-C6-C7-O8 -92°; C6-C7-C9-F10 -39° | 5.4 |
| 4 | C2-C3-C4-O5 -146°; C3-C4-C6-C7 176°; C4-C6-C7-O8 -93°; C6-C7-C9-F10 -40° | 5.4 |